## Computed bonds broken and formed (isolated molecules, 298.15 K, bond dissociation enthalpies in kJ/mol, ±2 kJ/mol)

CC(Cl)CCCO + ammonia, N -> CC(N)CCCO + hydrogen chloride, Cl
Broken: C-Cl in CC(Cl)CCCO 360, N-H in ammonia, N 449
Formed: C-N in CC(N)CCCO 367, Cl-H in hydrogen chloride, Cl 431
ΔH = 809 - 798 = 11 kJ/mol

CCOC1OCCC1SCc1cnc(O)nn1 + water, O -> methanol, CO + COC1OCCC1SCc1cnc(O)nn1
Broken: C-C in CCOC1OCCC1SCc1cnc(O)nn1 373, O-H in water, O 496
Formed: C-O in methanol, CO 384, C-H in COC1OCCC1SCc1cnc(O)nn1 409
ΔH = 869 - 793 = 76 kJ/mol